Computed reaction thermochemistry (gas phase, 298.15 K, machine-learned potential, ±0.7 kcal/mol)

{"reaction": "C=CCOC(=O)C(O)Br + C (methane) -> C=C (ethylene) + CCOC(=O)C(O)Br", "type": "exchange of groups with methane", "reaction_enthalpy_kcal_per_mol": 3.1, "gibbs_energy_of_reaction_kcal_per_mol": 2.1}
{"reaction": "C=CCOC(=O)C(O)Br + C=CC=C (1,3-butadiene) -> O=C(OCC1CC=CCC1)C(O)Br", "type": "Diels-Alder reaction with 1,3-butadiene", "reaction_enthalpy_kcal_per_mol": -41.9, "gibbs_energy_of_reaction_kcal_per_mol": -26.5}
{"reaction": "C=CCOC(=O)C(O)C#N -> C=CCOC(=O)C(=O)C#N + [H][H] (hydrogen)", "type": "loss of hydrogen from the alcohol", "reaction_enthalpy_kcal_per_mol": 27.1, "gibbs_energy_of_reaction_kcal_per_mol": 18.2}
{"reaction": "C=CCOC(=O)C(O)C#N + O (water) -> N#CC(O)C(=O)OCCCO", "type": "addition of water to the C=C bond", "reaction_enthalpy_kcal_per_mol": -9.7, "gibbs_energy_of_reaction_kcal_per_mol": 1.4}
{"reaction": "C=CCOC(=O)C(O)C(C)=O + Br (hydrogen bromide) -> CC(=O)C(O)C(=O)OCC(C)Br", "type": "addition of hydrogen bromide to the C=C bond", "reaction_enthalpy_kcal_per_mol": -19.9, "gibbs_energy_of_reaction_kcal_per_mol": -8.7}
{"reaction": "C=CCOC(=O)C(O)C(C)=O + ClCl (chlorine) -> C=CCOC(=O)C(O)(Cl)C(C)=O + Cl (hydrogen chloride)", "type": "chlorination of a saturated carbon", "reaction_enthalpy_kcal_per_mol": -28.8, "gibbs_energy_of_reaction_kcal_per_mol": -28.1}
{"reaction": "C=CCOC(=O)C(O)C(C)C + O (water) -> C=CCO (allyl alcohol) + CC(C)C(O)C(=O)O", "type": "hydrolysis of the C(=O)-O bond", "reaction_enthalpy_kcal_per_mol": 4.5, "gibbs_energy_of_reaction_kcal_per_mol": 2.8}
{"reaction": "C=CCOC(=O)C(O)C(C)C + C (methane) -> C=C (ethylene) + CCOC(=O)C(O)C(C)C", "type": "exchange of groups with methane", "reaction_enthalpy_kcal_per_mol": 3.4, "gibbs_energy_of_reaction_kcal_per_mol": 2.3}
{"reaction": "C=CCOC(=O)C(O)C(N)=O + O (water) -> C=CCO (allyl alcohol) + NC(=O)C(O)C(=O)O", "type": "hydrolysis of the C(=O)-O bond", "reaction_enthalpy_kcal_per_mol": 0.0, "gibbs_energy_of_reaction_kcal_per_mol": -0.9}
{"reaction": "C=CCOC(=O)C(O)C(N)=O + C (methane) -> C=CCOC(C)=O + NC(=O)CO", "type": "exchange of groups with methane", "reaction_enthalpy_kcal_per_mol": 3.7, "gibbs_energy_of_reaction_kcal_per_mol": -0.4}
{"reaction": "C=CCOC(=O)C(O)C1CC1 + ClCl (chlorine) -> C=CCOC(=O)C(O)C1(Cl)CC1 + Cl (hydrogen chloride)", "type": "chlorination of a saturated carbon", "reaction_enthalpy_kcal_per_mol": -28.9, "gibbs_energy_of_reaction_kcal_per_mol": -28.1}
{"reaction": "C=CCOC(=O)C(O)C1CC1 + C (methane) -> C=CCOC(=O)CO + CC1CC1 (methylcyclopropane)", "type": "exchange of groups with methane", "reaction_enthalpy_kcal_per_mol": 6.6, "gibbs_energy_of_reaction_kcal_per_mol": 3.8}
{"reaction": "C=CCOC(=O)C(O)C=C -> C=CCOC(=O)C(=O)C=C + [H][H] (hydrogen)", "type": "loss of hydrogen from the alcohol", "reaction_enthalpy_kcal_per_mol": 20.5, "gibbs_energy_of_reaction_kcal_per_mol": 11.4}
{"reaction": "C=CCOC(=O)C(O)C=C + Br (hydrogen bromide) -> C=CC(O)C(=O)OCC(C)Br", "type": "addition of hydrogen bromide to the C=C bond", "reaction_enthalpy_kcal_per_mol": -19.7, "gibbs_energy_of_reaction_kcal_per_mol": -8.4}
{"reaction": "C=CCOC(=O)C(O)CO -> C=CCOC(=O)C(=C)O + O (water)", "type": "loss of water", "reaction_enthalpy_kcal_per_mol": 4.5, "gibbs_energy_of_reaction_kcal_per_mol": -6.5}
{"reaction": "C=CCOC(=O)C(O)CO + ClCl (chlorine) -> C=CCOC(=O)C(O)(Cl)CO + Cl (hydrogen chloride)", "type": "chlorination of a saturated carbon", "reaction_enthalpy_kcal_per_mol": -31.5, "gibbs_energy_of_reaction_kcal_per_mol": -30.6}